# Geometry and vibrations, computed (isolated molecules, Å, at the energy minimum)

## C[C@H](O)c1ccc(N)cc1, C8H11NO

21
C8H11NO
H 4.0971 0.5018 0.6878
H 2.3511 1.9874 -0.0783
C -0.5104 0.1642 -0.3025
H -3.8434 0.2433 0.5846
N 3.6302 -0.3077 0.3145
H -0.0635 2.2528 -0.4719
H 1.8154 -2.2430 0.2903
C 1.4028 -1.2546 0.1325
C 1.7053 1.1188 -0.0720
H 3.8859 -1.1387 0.8214
C -2.7774 0.1380 0.7777
C 0.3416 1.2637 -0.2970
H -0.6011 -1.9675 -0.1017
O -2.5140 -0.6241 -1.4292
H -1.9805 -0.5824 -2.2259
H -2.1755 1.3431 -0.8839
C -1.9951 0.3307 -0.5060
C 2.2519 -0.1447 0.1489
H -2.4731 0.8746 1.5193
C 0.0430 -1.0983 -0.0866
H -2.5902 -0.8574 1.1783

Frequencies (harmonic, cm-1): 41, 96, 184, 220, 253, 275, 304, 339, 386, 414, 422, 470, 546, 577, 639, 651, 738, 755, 831, 841, 850, 927, 954, 978, 1020, 1033, 1074, 1101, 1131, 1144, 1194, 1234, 1286, 1304, 1319, 1354, 1384, 1398, 1424, 1473, 1492, 1502, 1559, 1635, 1657, 1675, 3001, 3045, 3129, 3133, 3164, 3170, 3181, 3191, 3565, 3667, 3833
Zero-point energy: 111.7 kcal/mol
Entropy at 298.15 K (vibrations below 60 cm^-1 counted as 60): 401.0 J/(mol K)
Rotational constants (GHz): 3.434, 0.741, 0.687

## C[C@H](O)c1ccc([N+](=O)[O-])cc1, C8H9NO3

21
C8H9NO3
C -1.4794 -0.1939 -1.1739
H -0.1017 2.8999 -0.9301
C 0.4320 1.2005 0.2961
C 1.0014 -0.8589 1.6293
N -1.9678 1.8308 -2.4795
H 1.8293 -2.3376 0.3174
H 2.7635 -2.0732 1.7980
C -0.2696 1.8588 -0.7047
C -0.7666 -0.8349 -0.1706
O -1.7340 3.0163 -2.6631
H 1.1710 1.7414 0.8727
C 0.1934 -0.1452 0.5702
H -2.2256 -0.7075 -1.7590
C -1.2155 1.1445 -1.4223
H -0.5067 -1.4138 2.7337
H 2.8250 -0.8843 0.4823
C 2.1852 -1.5832 1.0177
O 0.2369 -1.8454 2.3071
H -0.9547 -1.8764 0.0479
O -2.7820 1.1750 -3.1124
H 1.3657 -0.1130 2.3433

Frequencies (harmonic, cm-1): 35, 56, 75, 160, 194, 242, 266, 305, 337, 369, 417, 423, 510, 538, 540, 636, 664, 709, 770, 783, 855, 869, 878, 929, 987, 1004, 1029, 1034, 1078, 1116, 1133, 1141, 1193, 1229, 1287, 1315, 1342, 1380, 1387, 1395, 1422, 1450, 1492, 1503, 1533, 1586, 1650, 1656, 3011, 3048, 3132, 3140, 3181, 3203, 3234, 3235, 3832
Zero-point energy: 102.8 kcal/mol
Entropy at 298.15 K (vibrations below 60 cm^-1 counted as 60): 432.5 J/(mol K)
Rotational constants (GHz): 2.722, 0.460, 0.421

## CC[C@H](O)CC(F)(F)F, C5H9F3O

18
C5H9F3O
F 1.9840 -2.1209 0.4783
H -3.1046 0.8375 -1.3452
H 1.4789 -0.2828 -1.2470
C -2.4955 0.3975 -0.5575
H -2.7774 -0.6514 -0.4618
C 2.2592 -0.8173 0.6150
F 3.5396 -0.6456 0.2761
H 0.1374 0.2454 2.0940
H -0.7948 0.0421 -1.8327
C -0.1266 -0.0760 0.1857
H 1.6667 1.0720 -0.1231
C 1.3426 0.0362 -0.2143
H -0.7478 1.5851 -0.9895
O -0.3913 0.6265 1.3902
H -2.7304 0.8969 0.3790
C -1.0162 0.5315 -0.8824
F 2.1635 -0.5428 1.9310
H -0.3875 -1.1339 0.3042

Frequencies (harmonic, cm-1): 48, 80, 128, 145, 230, 254, 313, 323, 357, 384, 474, 504, 542, 589, 666, 786, 850, 884, 920, 1001, 1049, 1069, 1097, 1144, 1179, 1192, 1275, 1289, 1301, 1334, 1343, 1391, 1410, 1420, 1456, 1471, 1487, 1505, 1518, 3007, 3037, 3044, 3074, 3082, 3116, 3134, 3141, 3848
Zero-point energy: 89.9 kcal/mol
Entropy at 298.15 K (vibrations below 60 cm^-1 counted as 60): 404.7 J/(mol K)
Rotational constants (GHz): 3.381, 0.826, 0.779